Deprotonation enthalpies, calculated (isolated molecules, 298.15 K, from a machine-learned potential, ±0.5 kcal/mol)

**O=C(O)C(O)C=CC(F)F**

ion formed: atom, deprotonation enthalpy (kcal/mol)
- O=C([O-])C(O)C=CC(F)F: O, 325.0
- O=C(O)[C-](O)C=CC(F)F: C, 339.5

**O=C(O)C(O)C=CCc1ccccc1**

- O=C([O-])C(O)C=CCc1ccccc1: O, 328.7
- O=C(O)[C-](O)C=CCc1ccccc1: C, 352.6

**O=C(O)C=CC(O)Br**

- O=C([O-])C=CC(O)Br: O, 335.8

**O=C(O)C=CC(O)C(F)(F)F**

- O=C([O-])C=CC(O)C(F)(F)F: O, 325.3

**O=C(O)C=CC(O)OC(F)(F)F**

- O=C([O-])C=CC(O)OC(F)(F)F: O, 322.0

**O=CC=CC(O)C(=O)O**

- O=CC=C[C-](O)C(=O)O: C, 319.9
- O=CC=CC(O)C(=O)[O-]: O, 321.7

**O=CC=CC(O)C(F)F**

- O=CC=CC([O-])C(F)F: O, 351.1

**O=CC=CC(O)CC(=O)O**

- O=CC=CC(O)CC(=O)[O-]: O, 328.1
- O=CC=CC(O)[CH-]C(=O)O: C, 347.4